**Conformers (calculated, isolated molecules, atoms numbered as in the SMILES, hydrogens last, from a machine-learned potential, ±0.1 kcal/mol)**

**N#CCC(O)(O)Cc1ccc(Cl)cc1**

conformer,shape,ΔE (kcal/mol)
1,C2-C3-C4-O5 -53°; C3-C4-O5-H17 63°; C3-C4-O6-H18 177°; C3-C4-C7-C8 -171°; C4-C7-C8-C9 97°,0.00
2,C2-C3-C4-O5 61°; C3-C4-O5-H17 68°; C3-C4-O6-H18 172°; C3-C4-C7-C8 -170°; C4-C7-C8-C9 -82°,0.51
3,C2-C3-C4-O5 -53°; C3-C4-O5-H17 55°; C3-C4-O6-H18 -172°; C3-C4-C7-C8 55°; C4-C7-C8-C9 -108°,0.80
4,C2-C3-C4-O5 175°; C3-C4-O5-H17 65°; C3-C4-O6-H18 173°; C3-C4-C7-C8 53°; C4-C7-C8-C9 -103°,0.85
5,C2-C3-C4-O5 176°; C3-C4-O5-H17 178°; C3-C4-O6-H18 165°; C3-C4-C7-C8 -180°; C4-C7-C8-C9 91°,1.56

**N#CCC(O)(O)Cc1ccc(F)cc1**

conformer,shape,ΔE (kcal/mol)
1,C2-C3-C4-O5 -68°; C3-C4-O5-H17 -176°; C3-C4-O6-H18 -63°; C3-C4-C7-C8 171°; C4-C7-C8-C9 -97°,0.00
2,C2-C3-C4-O5 -180°; C3-C4-O5-H17 172°; C3-C4-O6-H18 68°; C3-C4-C7-C8 -170°; C4-C7-C8-C9 95°,0.52
3,C2-C3-C4-O5 -53°; C3-C4-O5-H17 55°; C3-C4-O6-H18 -173°; C3-C4-C7-C8 56°; C4-C7-C8-C9 -108°,0.84
4,C2-C3-C4-O5 -175°; C3-C4-O5-H17 -64°; C3-C4-O6-H18 -173°; C3-C4-C7-C8 -54°; C4-C7-C8-C9 -76°,0.89
5,C2-C3-C4-O5 -66°; C3-C4-O5-H17 165°; C3-C4-O6-H18 179°; C3-C4-C7-C8 180°; C4-C7-C8-C9 -87°,1.53

**N#CCC(O)(O)F**

conformer,shape,ΔE (kcal/mol)
1,C2-C3-C4-O5 55°; C3-C4-O5-H10 -68°; C3-C4-O6-H11 -168°,0.00
2,C2-C3-C4-O5 57°; C3-C4-O5-H10 -62°; C3-C4-O6-H11 175°,1.32
3,C2-C3-C4-O5 -66°; C3-C4-O5-H10 163°; C3-C4-O6-H11 73°,1.72
4,C2-C3-C4-O5 -65°; C3-C4-O5-H10 63°; C3-C4-O6-H11 -59°,6.19

**N#CCCC(O)(O)Cl**

conformer,shape,ΔE (kcal/mol)
1,C2-C3-C4-C5 -179°; C3-C4-C5-O6 -177°; C4-C5-O6-H13 -154°; C4-C5-O7-H14 -180°,0.00
2,C2-C3-C4-C5 -57°; C3-C4-C5-O6 -48°; C4-C5-O6-H13 178°; C4-C5-O7-H14 -59°,0.01
3,C2-C3-C4-C5 180°; C3-C4-C5-O6 -62°; C4-C5-O6-H13 -167°; C4-C5-O7-H14 168°,0.14
4,C2-C3-C4-C5 177°; C3-C4-C5-O6 179°; C4-C5-O6-H13 63°; C4-C5-O7-H14 179°,0.76
5,C2-C3-C4-C5 175°; C3-C4-C5-O6 -178°; C4-C5-O6-H13 -174°; C4-C5-O7-H14 -73°,1.00